**Calculated bond strengths (isolated molecules, 298.15 K, some bonds left out, ±2 kJ/mol)**

CC(=O)NC1CCOCC1:

bond,radicals formed,bond dissociation enthalpy (kJ/mol)
N-H,CC(=O)[N]C1CCOCC1 + [H],449.7
C-H,CC(=O)NC1[CH]COCC1 + [H],421.9
C-H,[CH2]C(=O)NC1CCOCC1 + [H],411.9
C-N,C[C]=O + [NH]C1CCOCC1,406.6
C-N,CC([NH])=O + [CH]1CCOCC1,403.5
C-H,CC(=O)NC1C[CH]OCC1 + [H],400.6
C-H,CC(=O)N[C]1CCOCC1 + [H],398.0
C-C,[CH3] + O=[C]NC1CCOCC1,369.3

CN(C)C1CCOCC1:

bond,radicals formed,bond dissociation enthalpy (kJ/mol)
C-H,CN(C)C1[CH]COCC1 + [H],419.8
C-H,CN(C)C1C[CH]OCC1 + [H],401.0
C-H,CN(C)[C]1CCOCC1 + [H],384.1
C-H,[CH2]N(C)C1CCOCC1 + [H],383.9
C-N,C[N]C + [CH]1CCOCC1,326.2
C-N,[CH3] + C[N]C1CCOCC1,323.3

COC1CCOCC1:

bond,radicals formed,bond dissociation enthalpy (kJ/mol)
C-H,COC1[CH]COCC1 + [H],423.7
C-H,COC1C[CH]OCC1 + [H],406.5
C-H,[CH2]OC1CCOCC1 + [H],399.8
C-H,CO[C]1CCOCC1 + [H],397.7
C-O,C[O] + [CH]1CCOCC1,362.0
C-O,[CH3] + [O]C1CCOCC1,350.8

CS(=O)(=O)C1CCOCC1:

bond,radicals formed,bond dissociation enthalpy (kJ/mol)
C-H,[CH2]S(=O)(=O)C1CCOCC1 + [H],429.6
C-H,CS(=O)(=O)[C]1CCOCC1 + [H],398.7
C-H,CS(=O)(=O)C1C[CH]OCC1 + [H],395.2
C-S,C[S](=O)=O + [CH]1CCOCC1,292.8
C-S,[CH3] + O=[S](=O)C1CCOCC1,290.6

ClC1CCOCC1:

bond,radicals formed,bond dissociation enthalpy (kJ/mol)
C-H,ClC1[CH]COCC1 + [H],417.2
C-H,Cl[C]1CCOCC1 + [H],404.1
C-H,ClC1C[CH]OCC1 + [H],402.5
C-Cl,[Cl] + [CH]1CCOCC1,358.6

FC(F)(F)C1CCOCC1:

bond,radicals formed,bond dissociation enthalpy (kJ/mol)
C-F,[F] + F[C](F)C1CCOCC1,534.5
C-H,FC(F)(F)C1[CH]COCC1 + [H],424.6
C-C,F[C](F)F + [CH]1CCOCC1,421.3
C-H,FC(F)(F)[C]1CCOCC1 + [H],417.0
C-H,FC(F)(F)C1C[CH]OCC1 + [H],403.1